**Computed heats of reaction (gas phase, 298.15 K, ±3 kJ/mol)**

reaction	type	heat of reaction (kJ/mol)
COC(=O)N1CC(C=O)CC1=O + water, O → methanol, CO + O=CC1CC(=O)N(C(=O)O)C1	hydrolysis of the C(=O)-O bond	-3
COC(=O)N1CC(C=O)CC1=O + chlorine, ClCl → COC(=O)N1CC(C=O)C(Cl)C1=O + hydrogen chloride, Cl	chlorination of a saturated carbon	-108